Bonds broken and formed (computed, gas phase, 298.15 K, bond dissociation enthalpies in kcal/mol, from a machine-learned potential, ±0.6 kcal/mol)

CC(=O)COc1cccc(C(=O)O)c1 + C (methane) -> COCC(C)=O + O=C(O)c1ccccc1 (benzoic acid): ΔH 9.8 kcal/mol
  broken: O-C in CC(=O)COc1cccc(C(=O)O)c1 101.1, C-H in C (methane) 104.7
  formed: O-C in COCC(C)=O 83.0, C-H in O=C(O)c1ccccc1 (benzoic acid) 113.0

CC(=O)COc1cccc(C2CC2)c1 + ClCl (chlorine) -> CC(=O)COc1cccc(Cl)c1 + ClC1CC1 (chlorocyclopropane): ΔH -17.8 kcal/mol
  broken: C-C in CC(=O)COc1cccc(C2CC2)c1 112.8, Cl-Cl in ClCl (chlorine) 57.8
  formed: C-Cl in CC(=O)COc1cccc(Cl)c1 96.7, C-Cl in ClC1CC1 (chlorocyclopropane) 91.7

CC(=O)COc1cccc(CN)c1 + OO (hydrogen peroxide) -> NCc1cccc(OO)c1 + CC(=O)CO: ΔH -3.0 kcal/mol
  broken: O-C in CC(=O)COc1cccc(CN)c1 59.3, O-O in OO (hydrogen peroxide) 50.1
  formed: O-O in NCc1cccc(OO)c1 22.0, C-O in CC(=O)CO 90.4

CC(=O)COc1cccc(Cc2ccccc2)c1 + Br (hydrogen bromide) -> Brc1cccc(Cc2ccccc2)c1 + CC(=O)CO: ΔH -0.8 kcal/mol
  broken: C-O in CC(=O)COc1cccc(Cc2ccccc2)c1 102.0, Br-H in Br (hydrogen bromide) 87.2
  formed: C-Br in Brc1cccc(Cc2ccccc2)c1 82.2, O-H in CC(=O)CO 107.8